# Calculated conformers (gas phase, atoms numbered as in the SMILES, hydrogens last, ±0.4 kJ/mol)

## CC(C)(C)CCBr

conformer: shape | ΔE (kJ/mol)
1: C1-C2-C5-C6 61°; C2-C5-C6-Br7 180° | 0.00
2: C1-C2-C5-C6 57°; C2-C5-C6-Br7 -89° | 7.16

## Cc1cc(B(O)O)c(S(N)(=O)=O)cc1N

1: C3-C4-B5-O6 161°; C4-B5-O6-H20 -11°; C4-B5-O7-H21 177°; C4-C8-S9-N10 -59°; C8-S9-N10-H22 67°; hydrogen bond O6-H···O12 1.79 Å | 0.00
2: C3-C4-B5-O6 -25°; C4-B5-O6-H20 176°; C4-B5-O7-H21 -6°; C4-C8-S9-N10 -59°; C8-S9-N10-H22 -122°; hydrogen bond O7-H···O12 1.81 Å | 4.26
3: C3-C4-B5-O6 25°; C4-B5-O6-H20 -177°; C4-B5-O7-H21 -3°; C4-C8-S9-N10 -178°; C8-S9-N10-H22 -72°; hydrogen bond O7-H···O11 1.85 Å | 20.13

## CC(C)C/C=C/c1cccc(C(=O)O)c1

1: C1-C2-C4-C5 -173°; C2-C4-C5-C6 -119°; C5-C6-C7-C8 -170°; C10-C11-C12-O13 -180°; C11-C12-O14-H30 -180° | 0.00
2: C1-C2-C4-C5 64°; C2-C4-C5-C6 -119°; C5-C6-C7-C8 -4°; C10-C11-C12-O13 180°; C11-C12-O14-H30 -180° | 0.36
3: C1-C2-C4-C5 173°; C2-C4-C5-C6 119°; C5-C6-C7-C8 -172°; C10-C11-C12-O13 0°; C11-C12-O14-H30 180° | 0.37
4: C1-C2-C4-C5 63°; C2-C4-C5-C6 -116°; C5-C6-C7-C8 -163°; C10-C11-C12-O13 0°; C11-C12-O14-H30 180° | 0.46
5: C1-C2-C4-C5 -171°; C2-C4-C5-C6 -117°; C5-C6-C7-C8 20°; C10-C11-C12-O13 178°; C11-C12-O14-H30 -180° | 0.57